**Computed electron affinities of radicals (isolated molecules, 298.15 K, ±2 kJ/mol)**

radical,anion,electron affinity (kJ/mol)
NCOC(=O)c1cccc(C[O])c1,NCOC(=O)c1cccc(C[O-])c1,223.8
[CH2]S(=O)(=O)CC(=O)OCBr,[CH2-]S(=O)(=O)CC(=O)OCBr,262.5
[C]#Cc1cc(C(C)(C)C)cc(Cl)n1,[C-]#Cc1cc(C(C)(C)C)cc(Cl)n1,341.6
CS(=O)(=O)[CH]C(=O)OCBr,CS(=O)(=O)[CH-]C(=O)OCBr,344.2
[NH]C(=O)c1cc(C(N)=O)no1,[NH-]C(=O)c1cc(C(N)=O)no1,346.7